Bonds broken and formed (calculated, gas phase, 298.15 K, bond dissociation enthalpies in kcal/mol, from a machine-learned potential, ±0.6 kcal/mol):

CC(=O)OCNS(=O)(=O)c1cccc(CN)c1 + hydrogen chloride, Cl → NCl + CC(=O)OCNS(=O)(=O)c1cccc(C)c1: ΔH 25.0 kcal/mol
  broken: N-C in CC(=O)OCNS(=O)(=O)c1cccc(CN)c1 73.3, Cl-H in hydrogen chloride, Cl 103.0
  formed: N-Cl in NCl 61.3, C-H in CC(=O)OCNS(=O)(=O)c1cccc(C)c1 90.0

C=CCCC(N)=S + hydrogen fluoride, F → NF + C=CCCC=S: ΔH 73.8 kcal/mol
  broken: N-C in C=CCCC(N)=S 98.8, F-H in hydrogen fluoride, F 136.3
  formed: N-F in NF 69.7, C-H in C=CCCC=S 91.6

CCC1CCCC(N(C)C)O1 + hydrogen peroxide, OO → CC(O)C1CCCC(N(C)C)O1 + water, O: ΔH -65.7 kcal/mol
  broken: C-H in CCC1CCCC(N(C)C)O1 100.0, O-O in hydrogen peroxide, OO 50.1
  formed: C-O in CC(O)C1CCCC(N(C)C)O1 97.2, H-O in water, O 118.6